# Conformers (computed, gas phase, atoms numbered as in the SMILES, hydrogens last, from a machine-learned potential, ±0.004 eV)

## COc1ccc(C=C=CNC(C)=O)cc1

conformer: shape, ΔE (eV)
1: C1-O2-C3-C4 -179°; C5-C6-C7-C8 3°; C8-C9-N10-C11 180°; C9-N10-C11-C12 -178°, 0.000
2: C1-O2-C3-C4 -179°; C5-C6-C7-C8 3°; C8-C9-N10-C11 -179°; C9-N10-C11-C12 179°, 0.000
3: C1-O2-C3-C4 179°; C5-C6-C7-C8 -176°; C8-C9-N10-C11 -179°; C9-N10-C11-C12 179°, 0.007

## COc1ccc(C=C=C[S@](C)=O)cc1

1: C1-O2-C3-C4 0°; C5-C6-C7-C8 -178°; C8-C9-S10-C11 -121°, 0.000
2: C1-O2-C3-C4 0°; C5-C6-C7-C8 2°; C8-C9-S10-C11 -123°, 0.000
3: C1-O2-C3-C4 0°; C5-C6-C7-C8 4°; C8-C9-S10-C11 -115°, 0.017
4: C1-O2-C3-C4 -180°; C5-C6-C7-C8 3°; C8-C9-S10-C11 -67°, 0.030
5: C1-O2-C3-C4 0°; C5-C6-C7-C8 1°; C8-C9-S10-C11 -60°, 0.055

## COc1ccc(C=C=CSC)cc1

1: C1-O2-C3-C4 -180°; C5-C6-C7-C8 -1°; C8-C9-S10-C11 -2°, 0.000
2: C1-O2-C3-C4 179°; C5-C6-C7-C8 179°; C8-C9-S10-C11 -1°, 0.006

## COc1ccc(C=C=C[SiH3])cc1

1: C1-O2-C3-C4 0°; C5-C6-C7-C8 179°, 0.000
2: C1-O2-C3-C4 180°; C5-C6-C7-C8 -178°, 0.006